Computed isomers (gas phase, 298.15 K)

C12H14O (±1 kJ/mol):

isomer	enthalpy above the lowest of these (kJ/mol)
C=C(/C=C/CCO)c1ccccc1	0
C=C(/C=C\CCO)c1ccccc1	11

C8H5FN4O3 (±3 kJ/mol):

isomer	enthalpy above the lowest of these (kJ/mol)
C/C(=N\OC(=O)O)c1nc(F)ncc1C#N	0
O/N=C/c1ccc(Oc2nnno2)c(F)c1	299
O=[N+]([O-])c1ccc2c(NO)c(F)nnc2c1	395

C12H18O2Si (±1 kJ/mol):

isomer	enthalpy above the lowest of these (kJ/mol)
C=C[C@H](O/C=C\c1ccco1)[Si](C)(C)C	0
C=C[C@H](O/C=C/c1ccco1)[Si](C)(C)C	4